# Torsional energies of O=C1NC[C@@H]1c1ccco1, computed (gas phase, the rest relaxed at each angle, atoms numbered as in the SMILES, hydrogens last, from a machine-learned potential, ±0.1 kcal/mol)

| C4-C5-C6-C7 angle (degrees) | relative energy (kcal/mol) |
| --- | --- |
| 0 | 1.5 |
| 60 | 3.6 |
| 120 | 0.4 |
| 180 | 1.5 |
| 240 | 0.1 |
| 300 | 1.3 |